Electron affinities of radicals (computed, isolated molecules, 298.15 K, ±2 kJ/mol):

radical: anion, electron affinity (kJ/mol)
- CC1=C[N]c2cc(N(C)C)ccc21: Cc1c[n-]c2cc(N(C)C)ccc12, 201
- Cc1c[nH]c2cc(C[O])ccc12: Cc1c[nH]c2cc(C[O-])ccc12, 202
- CC1=C[N]c2cc(F)ccc21: Cc1c[n-]c2cc(F)ccc12, 234
- CC1=C[N]c2cc(CO)ccc21: Cc1c[n-]c2cc(CO)ccc12, 239
- CC1=C[N]c2cc(Cl)ccc21: Cc1c[n-]c2cc(Cl)ccc12, 246
- CC1=C[N]c2cc(C(N)=O)ccc21: Cc1c[n-]c2cc(C(N)=O)ccc12, 258
- CC1=C[N]c2cc(C=O)ccc21: Cc1c[n-]c2cc(C=O)ccc12, 274
- Cc1c[nH]c2cc(C([NH])=O)ccc12: Cc1c[nH]c2cc(C([NH-])=O)ccc12, 281